Geometry (calculated, isolated molecules, Å, at the energy minimum)

25
C7H13NO4
H 0.7395 -1.1340 2.9094
C 0.6539 -1.6690 -0.1454
H 1.5389 -1.2748 0.3579
H 0.7862 -2.7379 -0.2839
H 1.2264 0.4947 3.4334
H -0.3939 -1.4066 -1.9981
H -0.5829 2.3875 0.5535
C -1.0603 0.6230 -0.2817
O 0.2251 0.4576 1.6792
O 2.6560 -1.6892 -2.0847
C 0.4539 -0.9552 -1.4685
H 1.5653 -0.5592 -3.3384
H 0.9960 1.0096 -0.7617
C 0.4372 -0.0889 2.9704
C -0.8056 -0.1867 0.9828
H -0.4726 -0.0146 3.5708
O -1.6117 2.7525 -1.0643
N -1.4079 1.9753 0.1300
H -0.0888 1.0415 -2.1564
C 0.1336 0.5227 -1.2247
C 1.6506 -1.0828 -2.3677
O -0.4972 -1.5233 0.6852
H -2.4967 3.0980 -0.9341
H -1.7050 -0.2332 1.6016
H -1.9398 0.1931 -0.7647

Structure: CO[C@@H]1OC[C@H](C=O)C[C@@H]1NO

25
C7H13NO4
H 0.8944 1.4566 -3.1783
C -1.4050 -2.5867 1.1618
C -0.0782 0.9504 -1.2602
O 2.2878 2.0658 1.0332
H -1.4434 -2.6190 2.2533
O -0.8994 0.6055 -3.4896
H -1.2979 -3.5938 0.7721
H -0.0381 1.9888 -0.9088
C 1.1513 0.2108 -0.7250
H -2.2312 0.8596 -1.0239
H -0.4113 -0.5064 2.2694
C -0.2706 -0.5409 1.1857
O -1.3460 0.2138 0.6700
H 1.8634 -0.5750 1.1518
H -1.4387 -0.7098 -1.1887
H 1.1859 -0.7929 -1.1524
N 1.1565 1.3334 1.5317
C 1.0663 0.0757 0.7942
C -0.0274 1.0118 -2.7595
C -1.3471 0.2883 -0.7568
H 2.0688 0.7310 -0.9948
O -0.2702 -1.8567 0.7254
H -2.3275 -2.1430 0.7876
H 2.7971 2.2247 1.8302
H 0.3605 1.9080 1.2717

Structure: CO[C@@H]1OC[C@H](C=O)C[C@H]1NO

22
C8H11NO2
H 2.5354 -1.4841 -0.6945
H -0.6359 -1.6146 1.3201
H 1.0644 -2.0618 1.2911
H 0.9267 -0.3931 2.9783
C 2.2679 0.4724 -1.3952
H 0.0523 -1.8195 -0.9559
C -2.4381 1.2294 -1.1012
H -2.3368 1.8794 -0.2331
C 0.7221 -0.0561 1.9629
C -1.7034 -0.0431 -0.8240
H -3.4840 1.0098 -1.2814
H 1.5932 1.2976 -1.5666
O -2.1960 -1.1304 -0.6719
H -1.9994 1.7358 -1.9578
H 3.3018 0.5912 -1.6834
C 0.3625 -1.2545 1.0790
C -0.3509 0.9362 2.0418
C 1.8410 -0.6668 -0.8561
H 1.6204 0.4384 1.5922
C 0.4388 -0.9526 -0.4177
N -1.2116 1.7043 2.1170
O -0.3703 0.1821 -0.7436

Structure: C=C[C@@H](CCC#N)OC(C)=O

25
C7H15FOSi
H -1.4914 0.9963 1.9498
C -2.1609 0.3105 1.4323
F 3.1301 2.8105 -0.1746
C 2.0943 0.8318 -1.0314
H -2.9510 -2.4705 -0.0551
C 0.8514 1.0561 -0.5786
H 1.3666 2.4596 0.5998
H 4.1839 1.3065 -1.0093
C 0.0895 -1.7289 1.0443
H 3.4967 1.0062 0.5994
H 0.7759 -1.0874 1.5987
H -2.6446 -0.3272 2.1741
H 0.6765 -2.3051 0.3276
O 0.5939 1.8995 0.4612
H -2.9367 0.9034 0.9457
H -1.0996 1.1732 -1.3969
C -2.4005 -1.8242 -0.7402
H 2.2272 0.1958 -1.8926
C 3.2995 1.4235 -0.3892
Si -1.2211 -0.7121 0.1895
H -0.1370 -0.1931 -1.9665
H -0.3606 -2.4289 1.7499
H -3.1307 -1.2397 -1.3022
C -0.3823 0.4072 -1.0893
H -1.8689 -2.4631 -1.4468

Structure: C[Si](C)(C)C/C(O)=C/CF

25
C7H15FOSi
C 2.5806 -0.7483 -0.1264
C -0.7237 -0.4768 1.4697
H 0.6874 2.3985 -1.7309
H -0.6241 1.4772 0.6417
C 0.0461 0.6647 0.9196
O 0.1120 -1.4074 2.0184
H -0.2732 -1.7472 -1.3173
Si 1.0607 0.2119 -0.6207
H 2.1713 1.6432 -2.3085
H -0.4175 -2.1312 2.3640
H -2.6557 1.3384 0.9459
H 2.3071 -1.6825 0.3628
H 3.1996 -0.1769 0.5668
C -0.0078 -0.7907 -1.7698
C -2.9987 0.3124 0.8306
C -2.0524 -0.6635 1.4181
H -3.9869 0.2186 1.2760
F -3.1681 0.1025 -0.5488
H 0.7325 1.0387 1.6837
H 0.5127 -0.9948 -2.7068
C 1.5614 1.8234 -1.4221
H 3.1891 -0.9833 -1.0014
H -0.9390 -0.2710 -1.9979
H -2.4592 -1.5966 1.7914
H 2.1456 2.4409 -0.7381

Structure: C[Si](C)(C)C/C(O)=C\CF